# Electron affinities of radicals, computed (isolated molecules, 298.15 K, ±2 kJ/mol)

radical,anion,electron affinity (kJ/mol)
CS(=O)[CH]Cc1ccc(F)cc1,CS(=O)[CH-]Cc1ccc(F)cc1,178.2
CS(=O)[CH]Cc1ccc(Cl)cc1,CS(=O)[CH-]Cc1ccc(Cl)cc1,183.0
CS(=O)[CH]Cc1ccncc1,CS(=O)[CH-]Cc1ccncc1,187.4
[CH2]S(=O)CCc1ccc(F)cc1,[CH2-]S(=O)CCc1ccc(F)cc1,188.0
[CH2]S(=O)CCc1ccncc1,[CH2-]S(=O)CCc1ccncc1,192.5
[CH2]S(=O)CCc1ccc(Cl)cc1,[CH2-]S(=O)CCc1ccc(Cl)cc1,193.7